# Geometry (computed, isolated molecules, Å, at the energy minimum)

30
C11H17NO
C -0.8529 -1.5415 -1.9473
H -3.9284 0.0345 1.4921
C 0.3555 1.9661 1.7646
H 2.0807 -1.7783 -1.2395
H 2.9890 -0.4321 -1.9654
H -0.4993 1.7462 2.4094
C 0.2461 -0.2652 -0.1811
C 1.3434 0.8053 1.8217
H -2.4789 -2.8572 -1.6345
H 0.8194 2.8763 2.1458
H 1.4215 -1.3032 1.2827
H 0.7051 2.4833 -0.2953
C -1.9058 -2.2660 -2.3358
H 3.0162 -0.6685 -0.2093
H -0.2923 -0.9484 -2.6581
H -0.9261 -1.9422 0.0279
O 1.2880 0.1323 -1.0512
H -0.1432 -0.7515 1.8562
H 1.6633 0.6277 2.8488
C 0.7234 -0.4667 1.2538
H -2.1975 -2.2829 -3.3733
C -0.1323 2.1935 0.3393
N -0.3220 -1.5144 -0.6586
C -1.9999 0.5676 0.4243
H -0.8710 2.9944 0.3073
C -0.7495 0.9175 -0.2521
C -3.0201 0.2800 1.0003
H -0.9683 1.0762 -1.3105
H 2.2355 1.0623 1.2457
C 2.4003 -0.7449 -1.1079

Structure: C#C[C@H]1CCCC[C@]1(NC=C)OC

25
C10H12F2O
C 0.3786 -0.7051 1.3871
H -0.6186 0.2586 -1.7949
H 3.3551 -0.3183 -0.3407
C -2.9715 -0.1214 -0.5642
F -4.2203 -0.2974 -0.1081
H -2.8952 0.8691 -1.0154
C 1.8080 -1.0476 0.9832
H -0.3588 3.8492 0.3678
F -2.7429 -1.0531 -1.5336
C -0.5348 -0.6426 0.1708
H 0.3555 0.2629 1.8923
O -2.3189 -0.1698 1.7124
H 2.3950 0.9426 0.4159
C 2.3427 -0.0502 -0.0378
C -0.1307 1.7324 -0.4132
H 1.8071 0.7334 -1.9848
C -0.0100 0.3528 -0.8934
C 1.4398 0.0047 -1.2623
H 1.8339 -2.0535 0.5530
H 2.4464 -1.0651 1.8666
C -1.9553 -0.3109 0.5737
H -0.5684 -1.6223 -0.3188
C -0.2549 2.8568 0.0046
H -0.0141 -1.4341 2.0947
H 1.4323 -0.9710 -1.7551

Structure: C#C[C@H]1CCCC[C@H]1C(=O)C(F)F

25
C10H12F2O
H -1.8020 -0.5487 -1.4939
H -2.0315 -1.4381 0.8044
C 0.1730 1.2948 -1.4431
H 2.6611 2.8987 2.0013
C -0.9178 -0.8702 -0.9429
H 1.7145 -0.5506 -0.2352
C 1.6869 1.0790 1.0633
F -0.6976 3.2881 -0.5376
H 1.5280 -1.4050 2.0864
H -0.3525 3.1268 -2.5012
C -0.2189 0.3523 -0.3295
H -1.7654 -2.7498 -0.3310
C 0.6327 -1.1021 1.5438
H -0.0271 -0.6120 2.2648
F -1.9781 2.1347 -1.8793
C -1.2928 -1.8830 0.1318
C 1.0220 -0.0810 0.4692
C -0.6973 2.5321 -1.6587
H -0.9105 0.8661 0.3427
H -0.3549 -3.0069 1.7206
O 1.1031 1.1003 -2.1887
H -0.2331 -1.3277 -1.6622
H 0.6270 -2.8370 0.2761
C 2.2001 2.0477 1.5653
C -0.0691 -2.3084 0.9337

Structure: C#C[C@H]1CCCC[C@@H]1C(=O)C(F)F

45
C19H23NO2
C -0.4700 -2.3811 2.6538
C -3.3024 -2.9090 2.8289
H -2.0383 -2.5859 -1.2604
H -0.0447 4.4543 -1.8719
C 0.5788 -1.4699 0.2546
H 1.2530 4.2374 -3.0332
C 1.6679 2.1370 1.0631
H -0.4858 -0.8678 -2.8220
C 0.8143 2.5115 -0.0617
H -0.7745 2.8881 -3.6287
C 1.4136 -1.5380 1.3744
C 1.5977 3.2807 -1.1332
H 1.8515 -1.3692 -1.5061
H 3.0174 1.5620 2.7928
H -0.8614 -2.7313 3.5975
C 0.1056 1.2955 -0.6783
H 0.6281 1.8679 -3.3393
H 2.0863 4.1375 -0.6698
H -1.5824 2.4387 -1.3156
C 0.6751 3.7274 -2.2617
H 0.0267 -2.4853 -2.3636
H 3.1756 -0.7559 0.3431
H 0.0253 3.1679 0.3211
H -3.2202 -2.0498 3.5009
C -1.4442 -1.7074 -1.0027
H 2.3807 2.6276 -1.5208
C -1.3065 -2.3080 1.5290
O 3.5915 -1.2115 2.2568
C -0.7489 -1.8553 0.3244
C -0.8383 1.7826 -1.7782
H -2.1226 -0.8477 -0.9983
C 0.9087 -0.9702 -1.1364
H -2.8921 -3.7817 3.3352
N -2.6275 -2.6949 1.5682
C -0.2670 -1.5107 -1.9730
C -0.0809 2.5456 -2.8598
C 2.3832 1.8523 1.9914
C 2.8276 -1.1394 1.3150
O 1.1171 0.4394 -1.1994
H -1.3835 0.9436 -2.2083
H -3.1966 -2.3246 0.8285
H -0.4516 0.7793 0.1080
H 1.5038 -2.0723 3.4359
C 0.8633 -2.0085 2.5670
H -4.3534 -3.1010 2.6327

Structure: C#C[C@H]1CCCC[C@H]1O[C@@H]1CCc2c(NC)ccc(C=O)c21

45
C19H23NO2
H -2.3820 -1.4209 0.6032
H -1.5863 1.7226 -3.0236
H -0.7352 0.1908 -2.8200
C 0.0444 1.5583 -0.2465
H -1.6767 -3.7390 0.6666
H -2.7162 1.5297 -0.9506
O -0.4942 -0.6831 0.1958
C -2.1408 -2.4090 3.0211
C 1.0273 2.1145 0.5866
H -2.5660 -0.1981 -1.2771
C -1.0844 1.0842 -2.2945
H 1.9804 3.2860 -5.3344
H 2.7844 3.3347 0.6101
C -2.9754 -3.1030 3.5483
C 1.0734 2.5460 -2.2121
C -1.0779 0.6126 0.1034
C 1.0598 1.9506 2.0400
C 0.0608 1.7782 -1.6079
H 1.9225 2.4406 2.5289
N 1.0521 2.7438 -3.5700
H 0.6718 -4.4012 0.2385
H -1.0967 -2.9812 -0.8171
O 0.2411 1.3522 2.7092
H 0.4047 -2.0084 3.8063
C -0.9707 -3.0077 0.2663
C 0.4523 -3.4108 0.6402
C -2.0041 0.7203 -1.1167
C -1.3335 -1.6433 0.8283
H 1.6598 -3.6602 2.4164
H 0.4931 2.0904 -4.0878
C 2.0190 2.8898 -0.0142
H 2.3235 4.3535 -3.9788
C 0.6344 -3.3955 2.1547
C -1.1294 -1.5863 2.3549
C 2.0569 3.1053 -1.3863
H 3.1112 2.7703 -4.0711
H 2.8478 3.7064 -1.8099
H -0.0171 -4.1478 2.6080
H 0.9785 -1.2763 2.3133
H 1.1546 -2.7110 0.1824
H -1.2618 -0.5525 2.6781
C 2.1820 3.3124 -4.2677
H -1.5734 0.8683 1.0400
H -3.7100 -3.7036 4.0239
C 0.2960 -2.0225 2.7220

Structure: C#C[C@H]1CCCC[C@@H]1O[C@@H]1CCc2c(NC)ccc(C=O)c21

33
C11H19NOS
C 0.2975 -0.2890 -0.7512
C -0.1905 -0.6119 4.4540
H 0.1030 -1.6726 2.8980
H -0.0514 -0.8427 0.1202
N 0.0456 0.5082 2.3262
C -0.5245 1.3718 1.3076
H 3.0994 -0.5701 -2.7760
H 1.0165 -1.2930 -3.8818
H -0.8107 -1.4806 -2.1166
H 0.8195 -0.3262 4.7726
C 1.6433 -0.8451 -1.2117
C -0.2340 0.2985 -3.1602
H -1.7749 0.1892 3.2636
S 0.5016 1.4291 -0.1701
C 2.1470 -0.1392 -2.4658
C 1.1240 -0.2431 -3.5921
H -0.6199 2.4175 1.6242
H -4.1329 0.7841 -0.9484
H 0.9813 0.8355 2.5405
H 1.4729 0.2945 -4.4743
C -0.7283 -0.4103 -1.8935
H 2.3356 0.9138 -2.2380
C -2.0575 0.0590 -1.5050
C -0.7563 0.4605 3.5459
H -0.9726 0.1715 -3.9516
H -0.8046 -0.7173 5.3465
O -0.1705 -1.8644 3.8017
H -1.5158 1.0052 1.0456
H -0.1654 1.3682 -2.9502
H -0.7959 1.4227 4.0730
H 2.3642 -0.7585 -0.3994
C -3.1605 0.4453 -1.2062
H 1.5149 -1.9107 -1.4278

Structure: C#C[C@H]1CCCC[C@H]1SCNCCO